# Geometry and vibrations, calculated (isolated molecules, Å, at the energy minimum)

## CC/C(=N/O)c1ccc(C#N)cc1, C10H10N2O

Frequencies (harmonic, cm-1): 38, 54, 75, 121, 141, 189, 208, 236, 276, 328, 373, 404, 426, 431, 460, 545, 553, 601, 627, 647, 672, 755, 797, 805, 854, 859, 954, 975, 985, 993, 1041, 1077, 1095, 1128, 1133, 1202, 1223, 1281, 1300, 1321, 1339, 1355, 1398, 1416, 1438, 1486, 1507, 1514, 1546, 1604, 1658, 1693, 2280, 3043, 3046, 3105, 3126, 3127, 3195, 3206, 3213, 3224, 3842
Zero-point energy: 476 kJ/mol
Entropy at 298.15 K (vibrations below 60 cm^-1 counted as 60): 459.3 J/(mol K)
Rotational constants (GHz): 1.610, 0.446, 0.392

23
CC/C(=N/O)c1ccc(C#N)cc1
C 1.44 -2.21 1.08
C 2.20 -0.98 0.58
C 1.47 -0.30 -0.55
N 2.08 -0.29 -1.68
O 1.35 0.36 -2.68
C 0.13 0.28 -0.29
C -0.96 -0.05 -1.09
C -2.22 0.46 -0.80
C -2.39 1.32 0.28
C -3.69 1.85 0.58
N -4.74 2.28 0.82
C -1.30 1.66 1.09
C -0.05 1.14 0.80
H 1.98 -2.68 1.91
H 1.33 -2.94 0.29
H 0.44 -1.94 1.44
H 3.19 -1.25 0.22
H 2.33 -0.27 1.40
H 1.95 0.32 -3.42
H -0.83 -0.70 -1.93
H -3.07 0.20 -1.41
H -1.44 2.33 1.92
H 0.79 1.40 1.43

## CC/C(=N\O)c1ccc(C#N)cc1, C10H10N2O

Frequencies (harmonic, cm-1): 37, 63, 90, 124, 165, 192, 216, 249, 303, 315, 375, 408, 409, 452, 474, 550, 553, 560, 645, 665, 716, 747, 799, 813, 853, 864, 942, 979, 994, 1000, 1039, 1063, 1097, 1125, 1137, 1201, 1225, 1279, 1308, 1317, 1336, 1364, 1413, 1419, 1435, 1503, 1508, 1518, 1550, 1600, 1655, 1678, 2280, 3046, 3075, 3114, 3128, 3138, 3201, 3205, 3216, 3223, 3840
Zero-point energy: 477 kJ/mol
Entropy at 298.15 K (vibrations below 60 cm^-1 counted as 60): 454.4 J/(mol K)
Rotational constants (GHz): 2.201, 0.385, 0.335

23
CC/C(=N\O)c1ccc(C#N)cc1
C -0.89 -1.22 2.61
C -1.66 -0.76 1.37
C -0.88 -1.01 0.11
N -0.89 -2.13 -0.52
O -1.73 -3.06 0.10
C 0.01 0.03 -0.46
C 0.50 -0.09 -1.77
C 1.33 0.88 -2.30
C 1.69 1.99 -1.54
C 2.54 3.00 -2.10
N 3.23 3.82 -2.54
C 1.20 2.13 -0.24
C 0.36 1.15 0.29
H -1.47 -1.04 3.51
H -0.68 -2.29 2.54
H 0.06 -0.70 2.71
H -2.60 -1.29 1.30
H -1.89 0.31 1.44
H -1.65 -3.82 -0.48
H 0.22 -0.95 -2.35
H 1.70 0.78 -3.31
H 1.48 2.99 0.35
H 0.00 1.27 1.30

## CC/C(=N/O)c1ccc(N)cc1, C9H12N2O

Frequencies (harmonic, cm-1): 38, 66, 86, 170, 177, 212, 247, 291, 310, 363, 370, 400, 413, 425, 467, 511, 597, 611, 647, 667, 688, 753, 799, 828, 838, 852, 946, 957, 976, 983, 1034, 1074, 1089, 1103, 1130, 1149, 1205, 1281, 1302, 1312, 1332, 1352, 1361, 1396, 1414, 1467, 1488, 1505, 1514, 1558, 1626, 1655, 1673, 1688, 3041, 3044, 3104, 3121, 3126, 3172, 3174, 3193, 3224, 3570, 3673, 3843
Zero-point energy: 524 kJ/mol
Entropy at 298.15 K (vibrations below 60 cm^-1 counted as 60): 445.1 J/(mol K)
Rotational constants (GHz): 1.604, 0.598, 0.492

24
CC/C(=N/O)c1ccc(N)cc1
C -1.67 2.22 -1.07
C -0.33 1.93 -1.75
C 0.69 1.40 -0.79
N 1.73 2.15 -0.64
O 2.67 1.61 0.27
C 0.43 0.12 -0.10
C -0.11 -0.96 -0.81
C -0.41 -2.16 -0.18
C -0.19 -2.32 1.19
N -0.55 -3.50 1.83
C 0.33 -1.24 1.91
C 0.64 -0.05 1.27
H -2.09 1.31 -0.64
H -1.54 2.95 -0.27
H -2.38 2.62 -1.79
H 0.08 2.84 -2.20
H -0.48 1.21 -2.56
H 3.38 2.25 0.20
H -0.30 -0.86 -1.87
H -0.82 -2.98 -0.76
H -0.56 -4.31 1.24
H -0.05 -3.67 2.69
H 0.49 -1.34 2.97
H 1.05 0.77 1.85

## CC/C(=N\O)c1ccc(N)cc1, C9H12N2O

Frequencies (harmonic, cm-1): 37, 80, 96, 157, 212, 215, 252, 291, 324, 340, 375, 391, 415, 420, 455, 520, 593, 618, 645, 665, 730, 748, 812, 828, 838, 851, 934, 957, 983, 987, 1032, 1060, 1094, 1098, 1127, 1150, 1203, 1280, 1308, 1311, 1327, 1358, 1364, 1410, 1418, 1464, 1503, 1507, 1518, 1563, 1623, 1655, 1670, 1679, 3043, 3075, 3111, 3124, 3136, 3173, 3174, 3199, 3213, 3570, 3674, 3848
Zero-point energy: 525 kJ/mol
Entropy at 298.15 K (vibrations below 60 cm^-1 counted as 60): 441.7 J/(mol K)
Rotational constants (GHz): 2.212, 0.501, 0.420

24
CC/C(=N\O)c1ccc(N)cc1
C 0.79 2.57 1.67
C -0.12 1.39 2.00
C -0.88 0.92 0.79
N -1.98 1.46 0.41
O -2.37 2.50 1.27
C -0.37 -0.18 -0.04
C -1.19 -0.82 -0.98
C -0.71 -1.84 -1.78
C 0.62 -2.26 -1.67
N 1.09 -3.33 -2.44
C 1.45 -1.64 -0.74
C 0.96 -0.61 0.06
H 1.52 2.30 0.90
H 1.34 2.90 2.55
H 0.20 3.40 1.30
H 0.47 0.56 2.40
H -0.83 1.68 2.76
H -3.20 2.77 0.87
H -2.22 -0.51 -1.07
H -1.36 -2.33 -2.49
H 2.09 -3.34 -2.57
H 0.60 -3.48 -3.30
H 2.48 -1.95 -0.64
H 1.63 -0.14 0.76

## CC/C(=N\O)c1ccccc1, C9H11NO

Frequencies (harmonic, cm-1): 42, 96, 120, 172, 214, 246, 300, 347, 385, 408, 410, 442, 510, 623, 642, 671, 706, 751, 780, 813, 860, 935, 939, 988, 992, 1008, 1017, 1049, 1064, 1097, 1106, 1129, 1174, 1203, 1281, 1308, 1323, 1353, 1366, 1412, 1417, 1478, 1502, 1506, 1518, 1537, 1623, 1651, 1678, 3045, 3073, 3112, 3124, 3138, 3182, 3190, 3199, 3208, 3216, 3848
Zero-point energy: 482 kJ/mol
Entropy at 298.15 K (vibrations below 60 cm^-1 counted as 60): 413.9 J/(mol K)
Rotational constants (GHz): 2.242, 0.718, 0.563

22
CC/C(=N\O)c1ccccc1
C -2.27 1.35 -0.99
C -0.76 1.59 -0.98
C 0.01 0.31 -1.03
N 0.24 -0.33 -2.12
O -0.29 0.34 -3.23
C 0.53 -0.32 0.20
C 1.55 -1.28 0.15
C 2.03 -1.87 1.31
C 1.49 -1.53 2.54
C 0.47 -0.58 2.61
C 0.00 0.02 1.45
H -2.56 0.83 -1.90
H -2.58 0.75 -0.14
H -2.80 2.30 -0.95
H -0.48 2.19 -1.85
H -0.47 2.15 -0.09
H -0.02 -0.24 -3.95
H 1.97 -1.54 -0.81
H 2.82 -2.60 1.25
H 1.86 -1.99 3.45
H 0.05 -0.31 3.57
H -0.79 0.75 1.52

## CC/C(=N/O)c1ccncc1, C8H10N2O

Frequencies (harmonic, cm-1): 38, 66, 100, 169, 211, 221, 272, 332, 379, 383, 431, 479, 510, 603, 665, 683, 742, 762, 800, 839, 887, 954, 979, 988, 1004, 1009, 1078, 1092, 1094, 1113, 1138, 1243, 1248, 1285, 1320, 1353, 1358, 1401, 1416, 1442, 1485, 1507, 1514, 1530, 1598, 1644, 1698, 3043, 3045, 3105, 3126, 3127, 3173, 3177, 3199, 3219, 3842
Zero-point energy: 449 kJ/mol
Entropy at 298.15 K (vibrations below 60 cm^-1 counted as 60): 418.8 J/(mol K)
Rotational constants (GHz): 1.646, 0.866, 0.686

21
CC/C(=N/O)c1ccncc1
C -0.11 2.05 1.49
C -1.28 1.46 0.72
C -1.10 -0.01 0.46
N -1.95 -0.79 1.02
O -1.71 -2.14 0.74
C 0.04 -0.45 -0.37
C 0.97 -1.38 0.08
C 2.05 -1.70 -0.73
N 2.26 -1.17 -1.94
C 1.35 -0.29 -2.37
C 0.25 0.11 -1.63
H -0.02 1.58 2.47
H 0.83 1.92 0.96
H -0.26 3.12 1.65
H -1.39 1.97 -0.24
H -2.22 1.59 1.26
H -2.45 -2.57 1.17
H 0.86 -1.85 1.04
H 2.79 -2.41 -0.40
H 1.53 0.13 -3.36
H -0.44 0.84 -2.04